Electron affinities of radicals (calculated, gas phase, 298.15 K, from a machine-learned potential, ±2 kJ/mol)

| radical | anion | electron affinity (kJ/mol) |
| --- | --- | --- |
| C(=CC1CCCc2nonc2[N]1)C1CCc2cnccc2C1 | C(=CC1CCCc2nonc2[N-]1)C1CCc2cnccc2C1 | 225.9 |
| [NH]C#CCSC1CCC1[N+](=O)[O-] | [NH-]C#CCSC1CCC1[N+](=O)[O-] | 201.8 |
| CS[C](C=O)C1C(C=O)N1C=O | CS[C-](C=O)C1C(C=O)N1C=O | 249.2 |
| CSC(C=O)C1[C](C=O)N1C=O | CSC(C=O)C1[C-](C=O)N1C=O | 234.8 |
| [CH2]S(=O)(=O)CC(N)C(=O)NCC(N)=O | [CH2-]S(=O)(=O)CC(N)C(=O)NCC(N)=O | 273.7 |
| CS(=O)(=O)[CH]C(N)C(=O)NCC(N)=O | CS(=O)(=O)[CH-]C(N)C(=O)NCC(N)=O | 260.7 |
| CS(=O)(=O)C[C](N)C(=O)NCC(N)=O | CS(=O)(=O)C[C-](N)C(=O)NCC(N)=O | 227.4 |
| CS(=O)(=O)CC([NH])C(=O)NCC(N)=O | CS(=O)(=O)CC([NH-])C(=O)NCC(N)=O | 247.9 |
| CS(=O)(=O)CC(N)C(=O)[N]CC(N)=O | CS(=O)(=O)CC(N)C(=O)[N-]CC(N)=O | 364.5 |
| CS(=O)(=O)CC(N)C(=O)N[CH]C(N)=O | CS(=O)(=O)CC(N)C(=O)N[CH-]C(N)=O | 192.5 |
| CS(=O)(=O)CC(N)C(=O)NCC([NH])=O | CS(=O)(=O)CC(N)C(=O)NCC([NH-])=O | 343.9 |